Heats of reaction, computed (isolated molecules, 298.15 K, ±2 kJ/mol)

| reaction | type | reaction enthalpy (kJ/mol) |
| --- | --- | --- |
| C=CCC=CCl + C → C=CCC + C=CCl | exchange of groups with methane | 21.1 |
| C=CCC=CCl + BrBr → ClC=CCC(Br)CBr | addition of bromine to the C=C bond | -125.7 |
| C=CCC=CCl + BrBr → C=CCC(Br)C(Cl)Br | addition of bromine to the C=C bond | -104.6 |
| C=CCC=CCl + C=CC=C → C=CCC1CC=CCC1Cl | Diels-Alder reaction with 1,3-butadiene | -178.6 |
| C=CCC=CCl + Br → CC(Br)CC=CCl | addition of hydrogen bromide to the C=C bond | -84.1 |
| C=CCC=CCl + Cl → CC(Cl)CC=CCl | addition of hydrogen chloride to the C=C bond | -76.4 |
| C=CCC=CCl + O → C=CCCC(O)Cl | addition of water to the C=C bond | -60.0 |
| C=CCC=CCl + ClCl → C=CC(Cl)C=CCl + Cl | chlorination of a saturated carbon | -119.8 |